**Calculated tautomeric equilibria (isolated molecules, 298.15 K, machine-learned potential, ±4 kJ/mol)**

tautomer A: tautomer B, ΔH (A to B) (kJ/mol), ΔG (A to B) (kJ/mol)
- CC(=O)c1cc(NS(=O)(=O)C2CCNC2)cc2ccncc12: C=C(O)c1cc(NS(=O)(=O)C2CCNC2)cc2ccncc12, 44, 49
- CC(=O)c1cc(NS(=O)(=O)C2CCNC2)cc2ccncc12: CC(=O)c1cc(=NS(=O)(=O)C2CCNC2)cc2cc[nH]cc1-2, 58, 55
- CC(=O)c1cc(NS(=O)(=O)C2CCNC2)cc2ccncc12: C=C(O)c1cc(=NS(=O)(=O)C2CCNC2)cc2cc[nH]cc1-2, 114, 111